## Geometry (computed, isolated molecules, Å, at the energy minimum)

### COC(=O)[C@H](N)C(N)=O, C4H8N2O3

17
COC(=O)[C@H](N)C(N)=O C4H8N2O3
C -1.269 -0.310 -2.659
O -0.617 -0.771 -1.467
C -0.698 0.066 -0.437
O -1.347 1.082 -0.424
C 0.125 -0.402 0.751
N -0.463 -0.032 2.028
C 1.538 0.182 0.586
N 2.147 0.462 1.756
O 2.042 0.326 -0.509
H -2.331 -0.169 -2.477
H -0.829 0.631 -2.977
H -1.101 -1.083 -3.398
H 0.239 -1.484 0.698
H -0.900 0.878 1.925
H -1.200 -0.679 2.271
H 3.056 0.886 1.732
H 1.607 0.417 2.602

Rotational constants (GHz): 2.819, 1.180, 0.951

### COC(=O)[C@H]1CC[C@H]1C(N)=O, C7H11NO3

22
COC(=O)[C@H]1CC[C@H]1C(N)=O C7H11NO3
C 1.490 0.632 2.856
O 0.348 0.435 2.010
C 0.526 -0.458 1.034
O 1.564 -1.057 0.861
C -0.709 -0.659 0.210
C -1.813 0.408 0.105
C -2.030 -0.047 -1.355
C -0.617 -0.666 -1.349
C 0.425 0.283 -1.923
N 1.692 -0.217 -1.951
O 0.143 1.381 -2.367
H 1.171 1.340 3.612
H 2.318 1.033 2.277
H 1.790 -0.309 3.307
H -1.132 -1.614 0.525
H -1.391 1.409 0.142
H -2.643 0.334 0.801
H -2.195 0.728 -2.095
H -2.793 -0.820 -1.429
H -0.488 -1.647 -1.801
H 2.413 0.442 -2.190
H 1.932 -0.930 -1.281

Rotational constants (GHz): 1.647, 0.874, 0.706